Molecules in contact, computed (isolated molecules, best geometry found, against the relaxed molecules far apart, ±0.1 kcal/mol)

pair,binding energy (kcal/mol)
C#CC[C@@H](C)Br with ethanol (CCO),4.3
C=CC#[N+][O-] with chloroform (ClC(Cl)Cl),5.8
O=C=CCCl with toluene (Cc1ccccc1),5.9
hydrogen bromide (Br) with dimethyl sulfoxide (CS(C)=O),9.4